## Bonds broken and formed, computed (isolated molecules, 298.15 K, bond dissociation enthalpies in kJ/mol, from a machine-learned potential, ±2 kJ/mol)

CCc1ncccc1C + ClCl (chlorine) -> CCl (chloromethane) + CCc1ncccc1Cl
Broken: C-C in CCc1ncccc1C 430, Cl-Cl in ClCl (chlorine) 242
Formed: C-Cl in CCl (chloromethane) 350, C-Cl in CCc1ncccc1Cl 403
ΔH = 672 - 753 = -81 kJ/mol

CCc1ncccc1Cc1ccccc1 + N (ammonia) -> Nc1ccccc1 (aniline) + CCc1ncccc1C
Broken: C-C in CCc1ncccc1Cc1ccccc1 383, N-H in N (ammonia) 449
Formed: C-N in Nc1ccccc1 (aniline) 435, C-H in CCc1ncccc1C 376
ΔH = 832 - 811 = 21 kJ/mol